Enthalpies of isomers of C8H15FOSi (calculated, gas phase, 298.15 K, machine-learned potential, ±0.9 kJ/mol)

| isomer | ΔH relative to the lowest isomer listed (kJ/mol) |
| --- | --- |
| C=C[C@H](O/C=C/F)[Si](C)(C)C | 5 |
| C=C[C@H](O/C=C\F)[Si](C)(C)C | 0 |